Computed geometry (isolated molecules, Å, at the energy minimum):

22
C8H10N2OS
O -2.299 -1.481 2.751
C 2.179 -0.127 -0.540
H -2.242 -0.736 3.355
H -0.906 1.202 -0.956
C -0.036 -1.329 -0.570
N -0.969 -1.288 0.540
H 2.907 3.165 -0.874
S -3.141 -0.919 -0.990
C 2.941 1.036 -0.619
C 0.172 1.161 -0.857
H 0.442 3.273 -1.089
N -2.960 -0.929 1.622
C 0.794 -0.074 -0.658
C 0.931 2.321 -0.932
C -2.279 -1.080 0.419
H -3.896 -1.304 1.559
H 0.611 -2.196 -0.444
H 2.666 -1.082 -0.387
H -0.619 -1.390 1.480
H 4.017 0.982 -0.525
H -0.631 -1.467 -1.471
C 2.318 2.261 -0.813
SMILES: ONC(=S)NCc1ccccc1

33
C13H9F3N4O4
H -1.137 3.608 2.890
N -1.387 -0.504 1.274
N 2.408 -2.136 0.424
H 1.926 -1.354 -3.678
N 2.372 -2.619 -0.841
C -0.842 0.755 1.019
C -0.846 2.953 2.084
O -0.176 0.386 -2.269
C -0.064 3.398 1.019
H -0.313 -1.292 -3.283
H -1.706 -2.885 2.445
H -3.188 -2.481 1.554
O 0.038 -2.177 -3.455
H 0.271 4.423 1.001
C -1.209 1.628 2.039
F 0.431 3.428 -2.208
F 1.802 4.216 -0.756
H 2.888 -3.452 -1.063
C 1.157 3.107 -1.134
C 0.313 2.546 -0.021
N 1.667 -1.078 0.442
C 1.152 -0.873 -0.807
C 1.398 -2.126 -3.111
C -0.070 1.200 -0.044
C 1.610 -1.868 -1.651
O -2.695 -1.182 3.096
O -1.968 0.920 2.937
H 1.831 -3.090 -3.374
H -3.299 -3.098 3.230
C -2.008 -0.321 2.389
C 0.275 0.244 -1.144
F 2.090 2.231 -1.536
C -2.720 -2.505 2.534
SMILES: COc1nc2c(C(=O)c3nn[nH]c3CO)c(C(F)(F)F)ccc2o1

25
C8H11F3O2S
C -1.935 -3.304 1.191
C 1.302 1.346 -1.230
H -1.564 -2.965 -0.679
H -0.616 3.122 -0.336
F 3.654 1.513 0.220
C -0.117 -0.700 -0.072
C -1.425 -1.940 1.650
H -1.251 -1.975 2.728
F 3.119 3.389 -0.665
H -1.725 2.957 -1.812
H 0.748 -2.087 1.234
H -2.830 -3.573 1.747
H -1.176 -4.069 1.381
C -0.161 -1.571 0.941
H -0.999 -0.154 -0.384
O 1.494 2.031 0.013
C -0.817 2.677 -1.299
C 0.026 1.810 -1.853
F 2.752 3.051 1.432
H 2.140 1.546 -1.899
S 1.341 -0.456 -1.016
H -0.185 1.362 -2.815
C 2.736 2.481 0.242
H -2.198 -1.196 1.453
O -2.311 -3.296 -0.173
SMILES: C=C[C@@H](OC(F)(F)F)S/C=C/CCO

25
C8H11F3O2S
C 0.299 0.584 3.801
H -1.947 0.331 -2.043
H -0.622 -0.811 2.460
H 0.826 -1.422 3.269
F -2.245 -2.194 -1.315
H 1.584 1.721 -3.631
O -0.452 -1.108 -2.081
S -0.959 0.450 0.065
H 1.299 0.829 4.172
C -1.409 -2.012 -2.338
C 1.218 -0.157 1.602
C 0.387 -0.549 2.781
O -0.335 1.732 3.269
C -0.045 1.215 -2.416
C 1.007 0.928 -3.178
H 1.304 -0.092 -3.368
C 0.750 0.275 0.425
F -2.163 -1.663 -3.389
C -0.908 0.204 -1.734
H 0.154 2.001 2.487
H 2.295 -0.179 1.723
H -0.334 2.240 -2.226
F -0.822 -3.162 -2.612
H -0.307 0.274 4.649
H 1.424 0.563 -0.371
SMILES: C=C[C@@H](OC(F)(F)F)S/C=C\CCO

27
C14H11NO
C 0.353 0.236 -0.037
C 1.274 0.596 1.062
H -1.880 -2.148 -0.960
H -2.311 -2.766 -3.122
C -0.481 0.408 2.801
H -0.422 -1.528 0.899
C -1.279 -1.255 -1.039
C -1.319 -0.457 -2.179
C -0.522 0.686 -2.252
C 0.304 1.021 -1.195
H 3.626 1.484 3.942
H -2.629 0.070 3.448
C 0.880 0.650 2.412
C -1.624 0.228 3.144
C 2.980 1.243 3.108
C -0.448 -0.900 0.020
O -2.096 -0.707 -3.264
H 4.504 1.485 1.612
H 0.909 1.916 -1.257
H -3.456 -1.882 -4.155
H 2.948 0.877 -0.245
H -0.569 1.296 -3.143
C 3.470 1.242 1.807
N 1.717 0.960 3.415
C -2.913 -1.861 -3.216
C 2.603 0.912 0.780
H -3.621 -1.808 -2.387
SMILES: C#Cc1ncccc1-c1ccc(OC)cc1

44
C16H26N2
C -4.104 -2.743 0.217
C 2.139 -0.223 -0.436
C 1.121 0.766 -1.038
H -4.361 -3.409 1.023
C 2.997 2.432 -1.380
C 3.990 1.470 -0.736
H -0.980 -1.098 0.125
N -3.488 -1.049 -0.991
N -4.202 -3.138 -1.099
C 1.542 -1.301 0.471
C -0.811 -0.468 1.005
H 2.374 -1.836 0.936
H 3.503 3.056 -2.119
H -3.505 0.461 1.235
H -1.814 -1.837 2.320
H 2.945 1.075 1.108
H -1.212 1.603 1.430
H 2.598 3.109 -0.620
C 0.391 1.612 0.016
H -3.172 -0.145 -1.291
H 4.013 -0.215 0.611
H 0.137 2.580 -0.424
H 2.579 -0.755 -1.288
H 1.065 1.837 0.842
C -1.914 -0.794 2.012
H -1.684 1.114 -0.177
C 3.297 0.519 0.236
C -3.825 -2.095 -1.795
C -0.894 1.001 0.572
H -4.044 -0.822 2.289
C -3.664 -1.450 0.316
H -3.779 -2.034 -2.868
C -3.341 -0.588 1.490
H 0.371 0.189 -1.591
H 4.470 0.880 -1.523
C 0.564 -0.855 1.560
H 4.782 2.023 -0.227
H 1.019 -2.035 -0.149
H 1.145 2.363 -2.495
H 0.432 -1.696 2.245
H 0.980 -0.041 2.161
C 1.853 1.667 -2.039
H 2.259 1.049 -2.845
H -1.770 -0.180 2.907
SMILES: c1ncc(CC[C@H]2CC[C@H]3CCCC[C@H]3CC2)[nH]1